Computed binding of pairs of molecules (isolated molecules, best geometry found, against the relaxed molecules far apart, ±0.4 kJ/mol)

| pair | interaction energy (kJ/mol) | closest contact |
| --- | --- | --- |
| CCC=C=CCl with acetonitrile (CC#N) | -17 | H···N 2.47 Å |
| NCOC(=O)O with acetamide (CC(N)=O) | -34 | H···O 2.02 Å |

19
CCC=C=CCl and CC#N, interaction energy -17 kJ/mol
C 2.311 -0.370 2.002
C 0.809 -0.412 2.270
C 0.030 0.061 1.076
C -0.820 -0.680 0.413
C -1.673 -1.425 -0.231
Cl -1.195 -2.438 -1.571
H 2.870 -0.673 2.885
H 2.574 -1.039 1.183
H 2.628 0.636 1.728
H 0.496 -1.421 2.534
H 0.573 0.236 3.116
H 0.202 1.076 0.728
H -2.725 -1.487 -0.003
C -1.219 1.033 -3.033
C -0.610 1.886 -2.020
N -0.125 2.561 -1.217
H -2.302 1.112 -2.975
H -0.890 1.344 -4.021
H -0.933 -0.001 -2.863

20
NCOC(=O)O and CC(N)=O, interaction energy -34 kJ/mol
N -2.469 0.305 0.574
C -2.480 -0.132 -0.761
O -1.572 0.624 -1.652
C -0.322 0.165 -1.703
O 0.095 -0.850 -1.219
O 0.464 1.000 -2.398
H -1.563 0.212 1.020
H -2.788 1.257 0.669
H -3.450 0.028 -1.217
H -2.180 -1.172 -0.831
H -0.069 1.756 -2.662
C 2.513 0.391 0.720
C 1.292 -0.176 1.389
N 1.338 -1.506 1.669
O 0.323 0.510 1.676
H 2.594 1.445 0.966
H 3.420 -0.131 1.015
H 2.383 0.290 -0.358
H 2.009 -2.077 1.190
H 0.464 -1.939 1.912